**Geometry (calculated, isolated molecules, Å, at the energy minimum)**

CC(=O)c1ccc2nc(C(=O)O)[nH]c2c1, C10H8N2O3:

23
CC(=O)c1ccc2nc(C(=O)O)[nH]c2c1 C10H8N2O3
H 2.354 1.255 0.614
O 2.088 -3.522 3.085
C 0.948 -0.377 0.734
H -1.187 -2.755 0.863
C -0.682 1.087 -0.968
C 0.572 1.586 -0.551
H -0.930 3.886 -1.548
C -1.570 1.866 -1.887
O -2.649 1.419 -2.223
C -1.097 3.208 -2.384
C 1.396 0.871 0.296
H -1.851 3.621 -3.045
N 1.556 -1.293 1.571
H 2.541 -2.688 2.878
O 0.122 -4.405 2.485
C 0.699 -2.283 1.642
N -0.431 -2.095 0.918
C -1.139 -0.152 -0.538
C 0.924 -3.512 2.438
C -0.306 -0.865 0.312
H -2.102 -0.512 -0.871
H 0.899 2.553 -0.904
H -0.154 3.106 -2.920

Rotational constants (GHz): 2.037, 0.282, 0.248

CC(=O)c1ccc2nc(C)[nH]c2c1, C10H10N2O:

23
CC(=O)c1ccc2nc(C)[nH]c2c1 C10H10N2O
C -0.211 -3.217 2.986
C 1.638 0.513 0.368
H -1.998 -0.045 -1.024
H 1.027 2.614 -3.258
H 1.733 2.070 -1.080
H -1.044 -3.001 3.655
C -0.743 1.927 -2.252
C 0.826 -0.487 0.901
H -1.889 -2.139 1.047
N -0.979 -1.727 1.136
C -1.002 0.090 -0.626
H -0.454 3.535 -3.604
C -0.184 1.089 -1.152
N 1.088 -1.394 1.914
C 1.119 1.290 -0.655
H 0.401 3.736 -2.057
O -1.867 1.730 -2.673
C 0.112 3.025 -2.832
H 0.691 -3.338 3.576
H -0.425 -4.151 2.468
C -0.004 -2.107 2.021
C -0.473 -0.679 0.395
H 2.637 0.669 0.746

Rotational constants (GHz): 2.486, 0.436, 0.373

CC(=O)c1ccc2nc(CO)[nH]c2c1, C10H10N2O2:

24
CC(=O)c1ccc2nc(CO)[nH]c2c1 C10H10N2O2
C -1.875 0.028 0.021
C 0.848 0.302 0.827
C 0.501 -0.164 -0.429
C -0.946 1.499 4.000
C 0.164 1.136 3.045
N 1.250 -0.575 -1.511
H -1.581 0.634 4.193
C -0.837 -0.307 -0.848
C 0.368 -0.931 -2.485
C -1.539 0.495 1.280
H -0.504 1.842 4.930
O 1.328 1.251 3.377
H 1.869 0.417 1.161
H -2.330 0.758 1.966
H 0.463 -0.772 -4.591
H -1.575 2.283 3.580
N -0.887 -0.791 -2.144
H -2.905 -0.078 -0.287
H 2.589 -1.741 -4.618
O 2.262 -1.435 -3.771
C 0.844 -1.430 -3.807
H 0.442 -2.431 -3.971
H 2.248 -0.622 -1.606
C -0.196 0.634 1.687

Rotational constants (GHz): 2.024, 0.344, 0.295

CC(=O)c1ccc2nc(N(C)C)[nH]c2c1, C11H13N3O:

28
CC(=O)c1ccc2nc(N(C)C)[nH]c2c1 C11H13N3O
C 1.660 -3.590 0.064
C 0.144 -1.688 0.483
C -3.171 2.429 1.003
N -1.216 0.427 0.750
C -0.987 1.699 0.285
H 3.007 -5.178 -0.344
H -0.594 4.127 -0.345
C 1.816 0.058 -1.025
H -3.757 1.964 0.203
O 0.943 -4.326 0.717
H 3.793 -3.589 -0.209
H -3.174 1.775 1.874
H -3.659 3.354 1.297
C 0.652 0.531 -0.427
C 1.318 -2.154 -0.118
H 2.449 0.721 -1.597
C -1.652 3.942 -0.199
H -0.471 -2.373 1.048
N -1.816 2.736 0.595
H -2.100 4.774 0.339
H 2.882 -3.988 -1.660
C 2.918 -4.123 -0.579
C 2.134 -1.284 -0.860
H 3.036 -1.663 -1.317
H -2.127 3.849 -1.180
H -1.977 0.125 1.326
N 0.108 1.802 -0.435
C -0.158 -0.354 0.312

Rotational constants (GHz): 1.927, 0.285, 0.250

CC(=O)c1ccc2nc(O)[nH]c2c1, C9H8N2O2:

21
CC(=O)c1ccc2nc(O)[nH]c2c1 C9H8N2O2
H 0.371 1.094 3.266
O -1.404 -3.026 0.274
N 1.216 2.684 0.628
C 0.256 0.661 1.155
H -1.650 -3.775 -2.070
N 0.541 1.366 2.316
H -1.836 -2.100 -2.636
H -0.234 -2.825 -2.576
C -0.442 -0.982 -0.396
O 1.473 3.414 2.844
H 1.834 4.174 2.375
H 0.877 1.731 -2.018
H -0.128 -0.483 -2.466
C 0.688 1.506 0.113
H -0.641 -1.235 1.725
C -1.045 -2.321 -0.650
C -1.202 -2.787 -2.077
C 1.099 2.537 1.914
C -0.016 -0.149 -1.445
C -0.308 -0.578 0.934
C 0.550 1.096 -1.208

Rotational constants (GHz): 2.518, 0.436, 0.372

CC(=O)c1nc2ccc(C=O)cc2[nH]1, C10H8N2O2:

22
CC(=O)c1nc2ccc(C=O)cc2[nH]1 C10H8N2O2
C 0.058 -1.983 -0.588
H 2.786 0.524 3.144
C -1.935 -1.069 -1.649
O -3.920 -0.466 -2.817
H -0.446 2.356 0.449
C -0.613 0.344 -0.303
C 1.030 0.975 1.009
H 3.726 0.956 1.735
H 3.544 2.142 3.062
N 1.299 -0.291 0.789
H -2.425 0.994 -1.330
C 0.280 -0.719 -0.036
N -0.099 1.414 0.385
C 1.827 1.906 1.844
C -3.104 -1.309 -2.520
H -1.266 -3.101 -1.840
O 1.447 3.055 1.958
H 0.738 -2.797 -0.386
H -3.197 -2.342 -2.901
C 3.056 1.356 2.495
C -1.732 0.195 -1.111
C -1.054 -2.139 -1.391

Rotational constants (GHz): 2.111, 0.352, 0.302